Isomers (computed, isolated molecules, 298.15 K)

**C9H13N (±0.2 kcal/mol)**

{"isomer": "C=C(/C=C\\C(C)C)CC#N", "enthalpy_above_the_lowest_of_these_kcal_per_mol": 3.9}
{"isomer": "C=C(/C=C/C(C)C)CC#N", "enthalpy_above_the_lowest_of_these_kcal_per_mol": 0.0}

**C15H14O2 (±0.7 kcal/mol)**

{"isomer": "C(=C\\[C@@H]1C[C@H]1Oc1ccccc1)/c1ccco1", "enthalpy_above_the_lowest_of_these_kcal_per_mol": 61.5}
{"isomer": "O=C(/C=C/c1ccco1)CCc1ccccc1", "enthalpy_above_the_lowest_of_these_kcal_per_mol": 31.8}
{"isomer": "O=C[C@@H](COc1ccccc1)c1ccccc1", "enthalpy_above_the_lowest_of_these_kcal_per_mol": 24.2}
{"isomer": "CC(=O)[C@@H](Oc1ccccc1)c1ccccc1", "enthalpy_above_the_lowest_of_these_kcal_per_mol": 16.7}
{"isomer": "O=C(Cc1ccccc1)c1cccc(CO)c1", "enthalpy_above_the_lowest_of_these_kcal_per_mol": 11.1}
{"isomer": "COC(=O)c1ccc(Cc2ccccc2)cc1", "enthalpy_above_the_lowest_of_these_kcal_per_mol": 0.0}

**C11H15NO (±0.2 kcal/mol)**

{"isomer": "OCC[C@@H]1N[C@@H]1Cc1ccccc1", "enthalpy_above_the_lowest_of_these_kcal_per_mol": 1.0}
{"isomer": "OCC[C@@H]1N[C@H]1Cc1ccccc1", "enthalpy_above_the_lowest_of_these_kcal_per_mol": 0.0}